Computed enthalpies of homolysis (isolated molecules, 298.15 K, some bonds left out, ±0.5 kcal/mol)

CC(=O)CN=CCN

| bond | radicals formed | enthalpy of homolysis (kcal/mol) |
| --- | --- | --- |
| C-N | [CH2]C(C)=O + [N]=CCN | 68.9 |
| C-C | C[C]=O + [CH2]N=CCN | 71.6 |
| C-N | [CH2]C=NCC(C)=O + [NH2] | 74.7 |
| C-H | CC(=O)CN=C[CH]N + [H] | 75.1 |
| C-H | CC(=O)[CH]N=CCN + [H] | 82.3 |
| C-C | [CH]=NCC(C)=O + [CH2]N | 84.1 |
| C-C | [CH3] + NCC=NC[C]=O | 85.4 |
| C-H | [CH2]C(=O)CN=CCN + [H] | 95.8 |
| C-H | CC(=O)CN=[C]CN + [H] | 97.5 |
| N-H | CC(=O)CN=CC[NH] + [H] | 100.3 |

CC(=O)CN=CCc1ccccc1

| bond | radicals formed | enthalpy of homolysis (kcal/mol) |
| --- | --- | --- |
| C-N | [CH2]C(C)=O + [N]=CCc1ccccc1 | 68.9 |
| C-C | C[C]=O + [CH2]N=CCc1ccccc1 | 71.4 |
| C-C | [CH]=NCC(C)=O + [CH2]c1ccccc1 | 79.1 |
| C-H | CC(=O)[CH]N=CCc1ccccc1 + [H] | 81.5 |
| C-H | CC(=O)CN=C[CH]c1ccccc1 + [H] | 83.8 |
| C-C | [CH3] + O=[C]CN=CCc1ccccc1 | 85.1 |
| C-C | [CH2]C=NCC(C)=O + [c]1ccccc1 | 91.5 |
| C-H | [CH2]C(=O)CN=CCc1ccccc1 + [H] | 95.8 |
| C-H | CC(=O)CN=[C]Cc1ccccc1 + [H] | 97.8 |
| C-H | CC(=O)CN=CCc1c[c]ccc1 + [H] | 112.7 |
| C-H | CC(=O)CN=CCc1[c]cccc1 + [H] | 112.7 |
| C-H | CC(=O)CN=CCc1cc[c]cc1 + [H] | 113.0 |

CC(=O)CN=CN(C)C

| bond | radicals formed | enthalpy of homolysis (kcal/mol) |
| --- | --- | --- |
| C-C | C[C]=O + [CH2]N=CN(C)C | 71.6 |
| C-N | [CH2]C(C)=O + CN(C)C=[N] | 74.6 |
| C-H | CC(=O)[CH]N=CN(C)C + [H] | 78.0 |
| C-N | C[N]C=NCC(C)=O + [CH3] | 80.0 |
| C-C | [CH3] + CN(C)C=NC[C]=O | 84.9 |
| C-H | [CH2]N(C)C=NCC(C)=O + [H] | 91.8 |
| C-N | [CH]=NCC(C)=O + C[N]C | 92.5 |
| C-H | [CH2]C(=O)CN=CN(C)C + [H] | 95.7 |
| C-H | CC(=O)CN=[C]N(C)C + [H] | 99.9 |

CC(=O)CN=COC(C)=O

| bond | radicals formed | enthalpy of homolysis (kcal/mol) |
| --- | --- | --- |
| C-C | C[C]=O + [CH2]N=COC(C)=O | 71.3 |
| C-N | [CH2]C(C)=O + CC(=O)OC=[N] | 74.8 |
| C-H | CC(=O)[CH]N=COC(C)=O + [H] | 82.1 |
| C-O | CC(=O)CN=C[O] + C[C]=O | 82.4 |
| C-C | [CH3] + CC(=O)OC=NC[C]=O | 84.4 |
| C-O | [CH]=NCC(C)=O + CC([O])=O | 93.1 |
| C-C | CC(=O)CN=CO[C]=O + [CH3] | 95.4 |
| C-H | [CH2]C(=O)CN=COC(C)=O + [H] | 95.5 |
| C-H | [CH2]C(=O)OC=NCC(C)=O + [H] | 98.3 |
| C-H | CC(=O)CN=[C]OC(C)=O + [H] | 103.4 |

CC(=O)NC=NCN

| bond | radicals formed | enthalpy of homolysis (kcal/mol) |
| --- | --- | --- |
| C-N | [CH2]N=CNC(C)=O + [NH2] | 76.4 |
| C-N | CC(=O)NC=[N] + [CH2]N | 76.5 |
| C-H | CC(=O)NC=N[CH]N + [H] | 82.1 |
| C-N | C[C]=O + [NH]C=NCN | 90.8 |
| C-C | [CH3] + NCN=CN[C]=O | 91.2 |
| C-H | [CH2]C(=O)NC=NCN + [H] | 98.1 |
| C-H | CC(=O)N[C]=NCN + [H] | 101.8 |
| N-H | CC(=O)NC=NC[NH] + [H] | 102.0 |
| C-N | CC([NH])=O + [CH]=NCN | 103.3 |
| N-H | CC(=O)[N]C=NCN + [H] | 106.6 |

CC(=O)NC=NCN(C)C

| bond | radicals formed | enthalpy of homolysis (kcal/mol) |
| --- | --- | --- |
| C-N | [CH2]N=CNC(C)=O + C[N]C | 69.5 |
| C-N | CC(=O)NC=[N] + [CH2]N(C)C | 74.7 |
| C-N | C[N]CN=CNC(C)=O + [CH3] | 79.7 |
| C-C | [CH3] + CN(C)CN=CN[C]=O | 89.4 |
| C-N | C[C]=O + CN(C)CN=C[NH] | 90.7 |
| C-H | [CH2]N(C)CN=CNC(C)=O + [H] | 92.8 |
| C-H | [CH2]C(=O)NC=NCN(C)C + [H] | 98.1 |
| C-H | CC(=O)N[C]=NCN(C)C + [H] | 100.1 |
| C-N | CC([NH])=O + [CH]=NCN(C)C | 103.1 |
| N-H | CC(=O)[N]C=NCN(C)C + [H] | 106.3 |

CC(=O)OCN=CC1CC1

| bond | radicals formed | enthalpy of homolysis (kcal/mol) |
| --- | --- | --- |
| C-N | [CH2]OC(C)=O + [N]=CC1CC1 | 77.1 |
| C-O | CC([O])=O + [CH2]N=CC1CC1 | 77.9 |
| C-H | CC(=O)O[CH]N=CC1CC1 + [H] | 84.2 |
| C-C | [CH3] + O=[C]OCN=CC1CC1 | 94.4 |
| C-O | C[C]=O + [O]CN=CC1CC1 | 97.4 |
| C-H | CC(=O)OCN=[C]C1CC1 + [H] | 98.3 |
| C-H | [CH2]C(=O)OCN=CC1CC1 + [H] | 98.6 |
| C-H | CC(=O)OCN=C[C]1CC1 + [H] | 100.9 |
| C-C | [CH]=NCOC(C)=O + [CH]1CC1 | 102.7 |
| C-H | CC(=O)OCN=CC1[CH]C1 + [H] | 109.1 |

CC(=O)OCN=CCC(=O)O

| bond | radicals formed | enthalpy of homolysis (kcal/mol) |
| --- | --- | --- |
| C-N | [CH2]OC(C)=O + [N]=CCC(=O)O | 77.4 |
| C-O | CC([O])=O + [CH2]N=CCC(=O)O | 79.0 |
| C-C | [CH2]C=NCOC(C)=O + O=[C]O | 81.9 |
| C-H | CC(=O)O[CH]N=CCC(=O)O + [H] | 84.8 |
| C-H | CC(=O)OCN=C[CH]C(=O)O + [H] | 87.0 |
| C-C | [CH]=NCOC(C)=O + [CH2]C(=O)O | 87.7 |
| C-C | [CH3] + O=[C]OCN=CCC(=O)O | 95.6 |
| C-O | C[C]=O + [O]CN=CCC(=O)O | 98.0 |
| C-H | [CH2]C(=O)OCN=CCC(=O)O + [H] | 98.7 |
| C-H | CC(=O)OCN=[C]CC(=O)O + [H] | 99.8 |
| C-O | CC(=O)OCN=CC[C]=O + [OH] | 110.0 |
| O-H | CC(=O)OCN=CCC([O])=O + [H] | 110.7 |